Relaxed molecules, calculated positions (Å). Atoms in no particular order

18
C6H8O4
H 1.748 2.587 1.521
H 1.725 2.591 3.309
C -0.425 -0.804 -1.249
C -0.254 -1.688 -3.401
H -1.678 -0.043 1.908
H -0.080 -0.711 -3.844
H 0.704 -2.160 -3.196
H -0.853 -2.307 -4.059
C 0.309 1.301 2.404
H 2.423 1.227 2.398
O 0.150 0.627 1.218
O 0.648 -0.276 -1.396
O -0.515 1.312 3.272
C -1.290 -0.738 -0.060
O -1.014 -1.562 -2.197
H -2.228 -1.269 -0.102
C -1.008 -0.069 1.061
C 1.639 1.980 2.417

Bonds of each atom but hydrogen, with their lengths:
C3: O12 1.205, C14 1.472, O15 1.349
C4: H6 1.087, H7 1.087, H8 1.084, O15 1.429
C9: O11 1.373, O13 1.197, C18 1.493
O11: C9 1.373, C17 1.360
O12: C3 1.205
O13: C9 1.197
C14: C3 1.472, H16 1.079, C17 1.336
O15: C3 1.349, C4 1.429
C17: H5 1.080, O11 1.360, C14 1.336
C18: H1 1.088, H2 1.085, C9 1.493, H10 1.087

Double bonds: C3=O12, C9=O13, C14=C17

C14=C17 Z: C3 and O11 on the same side

SMILES: COC(=O)/C=C\OC(C)=O

Atoms in the order of the SMILES: C4, O15, C3, O12, C14, C17, O11, C9, C18, O13

---

15
C5H7N3
C 0.952 -0.195 2.654
H 0.148 1.981 -0.080
H 1.593 -0.685 -0.444
C 0.298 1.030 -0.591
H 2.367 0.834 -0.026
N -0.826 -0.973 -1.363
C 1.190 0.005 1.489
H 0.568 1.246 -1.625
H -1.805 0.865 -1.012
C 1.443 0.264 0.073
H 0.758 -0.380 3.680
N -2.609 -2.524 -1.330
N -1.785 -1.744 -1.309
H -1.284 0.012 0.454
C -1.007 0.264 -0.572

Bonds of each atom but hydrogen, with their lengths:
C1: C7 1.206, H11 1.060
C4: H2 1.090, H8 1.090, C10 1.529, C15 1.513
N6: N13 1.232, C15 1.479
C7: C1 1.206, C10 1.462
C10: H3 1.091, C4 1.529, H5 1.090, C7 1.462
N12: N13 1.135
N13: N6 1.232, N12 1.135
C15: C4 1.513, N6 1.479, H9 1.092, H14 1.092

Double bonds: N6=N13, N12=N13
Triple bond: C1#C7

SMILES: C#CCCCN=[N+]=[N-]

Atoms in the order of the SMILES: C1, C7, C10, C4, C15, N6, N13, N12

---

25
C8H15ClSi
H 0.990 -1.157 -2.452
H -0.777 -1.477 1.466
H 3.371 0.834 1.510
H 2.747 2.472 0.991
H 1.099 -0.150 1.073
C -0.597 1.086 -0.655
H -1.720 -2.605 0.492
H -3.157 -0.407 -1.900
C -2.234 -0.893 -2.221
H -1.182 1.775 -1.259
H 0.336 2.741 0.254
C -1.508 -1.547 0.660
H 0.449 -2.658 -1.696
H 1.584 0.760 3.287
H -2.426 -1.072 1.007
C 1.162 0.929 1.112
H -1.921 -0.428 -3.158
H -2.462 -1.940 -2.427
C 1.487 1.469 2.481
H 1.459 -1.528 -0.797
C 0.264 1.659 0.200
C 0.643 -1.599 -1.516
Cl 0.770 2.968 3.040
C 2.532 1.506 1.423
Si -0.907 -0.739 -0.916

Bonds of each atom but hydrogen, with their lengths:
C6: H10 1.087, C21 1.342, Si25 1.869
C9: H8 1.091, H17 1.092, H18 1.091, Si25 1.868
C12: H2 1.090, H7 1.092, H15 1.090, Si25 1.870
C16: H5 1.082, C19 1.507, C21 1.473, C24 1.519
C19: H14 1.078, C16 1.507, Cl23 1.753, C24 1.488
C21: C6 1.342, H11 1.086, C16 1.473
C22: H1 1.092, H13 1.092, H20 1.090, Si25 1.871
Cl23: C19 1.753
C24: H3 1.078, H4 1.080, C16 1.519, C19 1.488
Si25: C6 1.869, C9 1.868, C12 1.870, C22 1.871

Double bond: C6=C21

C6=C21 Z: Si25 and C16 on the same side

SMILES: C[Si](C)(C)/C=C\[C@H]1C[C@H]1Cl

Atoms in the order of the SMILES: C9, Si25, C22, C12, C6, C21, C16, C24, C19, Cl23

---

16
C5H8O3
C 1.294 -1.031 0.382
C -0.702 0.524 0.474
H 0.761 -1.963 0.189
H -3.237 0.752 -0.687
H 1.694 -0.677 -0.569
H -2.666 0.572 -2.365
C -2.403 0.913 -1.370
H 0.698 0.294 2.012
O 2.343 -1.408 1.261
H -1.270 1.254 1.036
C 0.398 -0.014 1.017
C -1.187 0.173 -0.878
O -0.632 -0.671 -1.558
H 3.955 -0.487 0.991
H -2.203 1.986 -1.383
O 3.152 -0.218 1.452

Bonds of each atom but hydrogen, with their lengths:
C1: H3 1.091, H5 1.091, O9 1.420, C11 1.497
C2: H10 1.082, C11 1.340, C12 1.479
C7: H4 1.090, H6 1.084, C12 1.506, H15 1.092
O9: C1 1.420, O16 1.452
C11: C1 1.497, C2 1.340, H8 1.084
C12: C2 1.479, C7 1.506, O13 1.218
O13: C12 1.218
O16: O9 1.452, H14 0.964

Double bonds: C2=C11, C12=O13

C2=C11 Z: C12 and C1 on the same side

SMILES: CC(=O)/C=C\COO

Atoms in the order of the SMILES: C7, C12, O13, C2, C11, C1, O9, O16

---

23
C7H13NOS
H -3.928 -0.792 1.141
H -0.186 0.060 0.979
C -1.846 -0.954 -0.626
H 3.582 0.578 -1.444
H 3.030 2.102 -0.728
O -3.578 0.958 -1.035
C 0.206 -0.858 0.524
N -0.749 -1.511 -0.358
H -3.803 0.833 1.872
H 2.179 0.868 1.265
C 2.587 0.235 0.475
C -3.251 0.013 1.419
H 0.441 -1.560 1.326
C 1.399 0.628 -1.279
H -2.561 -1.399 -1.319
H 1.846 -1.434 -0.724
H 0.657 1.370 -0.978
H 3.415 -0.344 0.876
C 2.816 1.040 -0.823
H 1.247 0.376 -2.325
H -2.473 -0.342 2.093
S -2.486 0.668 -0.076
C 1.460 -0.529 -0.255

Bonds of each atom but hydrogen, with their lengths:
C3: N8 1.259, H15 1.091, S22 1.828
O6: S22 1.482
C7: H2 1.097, N8 1.455, H13 1.091, C23 1.512
N8: C3 1.259, C7 1.455
C11: H10 1.091, H18 1.087, C19 1.544, C23 1.545
C12: H1 1.088, H9 1.087, H21 1.089, S22 1.803
C14: H17 1.092, C19 1.545, H20 1.087, C23 1.546
C19: H4 1.089, H5 1.088, C11 1.544, C14 1.545
S22: C3 1.828, O6 1.482, C12 1.803
C23: C7 1.512, C11 1.545, C14 1.546, H16 1.090

Double bonds: C3=N8, O6=S22

C3=N8 Z: S22 and C7 on the same side

SMILES: C[S@](=O)/C=N\CC1CCC1

Atoms in the order of the SMILES: C12, S22, O6, C3, N8, C7, C23, C11, C19, C14

---

22
C7H13NO
H 2.048 0.234 2.922
H -2.947 -0.001 -0.727
H 0.783 -2.485 2.148
H -0.326 2.384 -1.738
H 2.607 -0.526 0.614
C -2.439 0.769 -1.304
H -2.553 1.734 -0.789
C -0.314 1.398 -2.225
C 1.636 -0.799 1.004
C -0.428 0.200 -0.202
C 1.311 -0.354 2.398
H 0.723 1.084 -2.343
H -2.911 0.841 -2.282
H -0.760 1.500 -3.212
C 1.618 -1.801 2.126
H -0.389 1.069 0.460
O -0.779 -0.999 0.468
C 0.564 -0.857 -0.025
H 0.281 -0.110 2.607
N -1.044 0.393 -1.471
H 0.758 -1.475 -0.896
H 2.561 -2.200 2.466

Bonds of each atom but hydrogen, with their lengths:
C6: H2 1.088, H7 1.100, H13 1.088, N20 1.454
C8: H4 1.100, H12 1.090, H14 1.088, N20 1.453
C9: H5 1.081, C11 1.499, C15 1.504, C18 1.487
C10: H16 1.093, O17 1.418, C18 1.460, N20 1.424
C11: H1 1.079, C9 1.499, C15 1.504, H19 1.079
C15: H3 1.080, C9 1.504, C11 1.504, H22 1.079
O17: C10 1.418, C18 1.438
C18: C9 1.487, C10 1.460, O17 1.438, H21 1.085
N20: C6 1.454, C8 1.453, C10 1.424

SMILES: CN(C)[C@H]1O[C@@H]1C1CC1

Atoms in the order of the SMILES: C6, N20, C8, C10, O17, C18, C9, C11, C15

---

30
C7H15O6PS
C 2.356 -0.501 -0.280
H 2.402 -1.304 1.723
O -2.304 -0.324 1.400
O 3.994 1.507 -0.364
C -2.259 0.892 2.168
C 2.107 -0.378 1.220
O -2.182 -1.648 -0.674
H -4.239 -1.391 -0.578
C 1.047 -1.090 -0.829
H -1.289 0.982 2.651
H 3.229 -1.113 -0.506
H 0.664 -0.490 -1.654
H -3.044 0.811 2.912
C 1.496 2.174 -0.639
C -3.454 -1.493 -1.325
C 0.107 -1.065 0.392
H 1.778 3.107 -1.123
O 0.704 -0.184 1.341
O 2.817 0.854 -2.453
H 0.002 -2.065 0.824
H -2.435 1.747 1.520
S 2.805 1.060 -1.033
H 1.451 2.303 0.438
H -3.612 -2.392 -1.908
H 2.616 0.461 1.685
P -1.534 -0.398 0.025
H 1.189 -2.103 -1.195
H 0.548 1.807 -1.025
O -1.523 0.854 -0.734
H -3.437 -0.620 -1.973

Bonds of each atom but hydrogen, with their lengths:
C1: C6 1.525, C9 1.537, H11 1.090, S22 1.790
O3: C5 1.439, P26 1.578
O4: S22 1.436
C5: O3 1.439, H10 1.087, H13 1.085, H21 1.087
C6: C1 1.525, H2 1.094, O18 1.422, H25 1.086
O7: C15 1.437, P26 1.572
C9: C1 1.537, H12 1.090, C16 1.541, H27 1.086
C14: H17 1.088, S22 1.763, H23 1.086, H28 1.087
C15: O7 1.437, H8 1.088, H24 1.083, H30 1.087
C16: C9 1.541, O18 1.426, H20 1.094, P26 1.809
O18: C6 1.422, C16 1.426
O19: S22 1.435
S22: C1 1.790, O4 1.436, C14 1.763, O19 1.435
P26: O3 1.578, O7 1.572, C16 1.809, O29 1.464
O29: P26 1.464

Double bonds: O4=S22, O19=S22, P26=O29

C1 [C@@H]: H11, S22, C6 clockwise seen from C9

SMILES: COP(=O)(OC)[C@H]1C[C@@H](S(C)(=O)=O)CO1

Atoms in the order of the SMILES: C15, O7, P26, O29, O3, C5, C16, C9, C1, S22, C14, O4, O19, C6, O18

---

11
C3H5ClN2
H -1.744 -0.831 -0.359
H 0.106 -1.634 0.992
Cl 0.854 -0.850 -1.698
C 0.493 -0.618 0.982
H 1.576 -0.650 1.047
N 0.998 2.509 -0.431
N -1.356 0.101 -0.407
C 0.588 1.429 -0.389
H 0.088 -0.064 1.826
H -1.662 0.547 -1.260
C 0.058 0.060 -0.304

Bonds of each atom but hydrogen, with their lengths:
Cl3: C11 1.845
C4: H2 1.087, H5 1.085, H9 1.088, C11 1.517
N6: C8 1.156
N7: H1 1.011, H10 1.010, C11 1.418
C8: N6 1.156, C11 1.470
C11: Cl3 1.845, C4 1.517, N7 1.418, C8 1.470

Triple bond: N6#C8

SMILES: C[C@](N)(Cl)C#N

Atoms in the order of the SMILES: C4, C11, N7, Cl3, C8, N6